## Calculated geometry and vibrations (isolated molecules, Å, at the energy minimum)

### COC(=O)C/C=C\OO, C5H8O4

17
C5H8O4
H -0.306 -0.435 -1.864
O 1.340 -0.235 0.249
H -2.552 -0.134 0.117
H 2.582 2.013 0.443
H -1.157 1.044 -1.393
C -0.679 0.142 -1.023
C -1.664 -0.656 -0.207
H 1.570 1.780 1.879
O -0.649 -2.879 0.094
H 1.525 3.339 1.006
C 1.634 2.266 0.910
O 0.544 1.844 0.076
C 0.508 0.538 -0.178
H -2.370 -2.319 0.866
C -1.587 -1.913 0.240
H 0.899 -1.878 -0.351
O 0.361 -2.516 -0.865

Vibrational wavenumbers, cm⁻¹: 34, 112, 135, 166, 193, 226, 244, 312, 371, 444, 493, 636, 686, 728, 768, 815, 856, 905, 935, 946, 1001, 1056, 1122, 1186, 1210, 1224, 1295, 1307, 1379, 1422, 1479, 1488, 1498, 1507, 1511, 1713, 1757, 3072, 3098, 3155, 3158, 3186, 3188, 3205, 3499
Zero-point energy: 351 kJ/mol
Entropy at 298.15 K (vibrations below 60 cm^-1 counted as 60): 397.5 J/(mol K)
Rotational constants (GHz): 3.438, 0.965, 0.853

### CC(=O)c1snc(O)c1N[Si](C)(C)C, C8H14N2O2SSi

28
C8H14N2O2SSi
H 1.598 -1.973 -3.005
H 0.340 2.558 -2.437
S -2.302 2.792 0.457
H -2.955 2.069 3.317
C 0.818 -1.406 -2.493
H 3.185 0.230 0.304
H -0.274 -0.822 0.978
Si 1.345 -1.029 -0.749
H -0.091 -2.007 -2.498
H -4.141 1.248 2.309
C -2.146 0.504 2.103
C -1.677 1.261 0.950
H 1.922 -2.423 1.217
C -0.666 0.867 0.085
H 2.748 0.950 -1.249
N -1.288 2.933 -0.838
H 0.737 -3.239 0.194
C -0.512 1.891 -0.910
C 1.631 -2.615 0.184
H 2.431 -3.190 -0.284
C -3.256 1.096 2.928
H 3.710 -0.530 -1.199
H -3.492 0.427 3.749
O -1.645 -0.579 2.384
N 0.049 -0.290 0.175
C 2.889 0.008 -0.722
H 0.632 -0.496 -3.060
O 0.408 1.769 -1.888

Vibrational wavenumbers, cm⁻¹: 23, 56, 63, 97, 102, 120, 138, 140, 153, 160, 183, 192, 202, 226, 230, 286, 314, 318, 339, 416, 430, 462, 514, 572, 603, 610, 627, 676, 683, 685, 707, 708, 755, 768, 777, 788, 855, 871, 874, 884, 933, 1010, 1047, 1089, 1195, 1232, 1288, 1289, 1297, 1373, 1388, 1424, 1455, 1463, 1464, 1467, 1472, 1474, 1482, 1484, 1524, 1530, 1607, 1700, 3030, 3032, 3032, 3042, 3109, 3110, 3112, 3114, 3115, 3137, 3138, 3166, 3464, 3798
Zero-point energy: 566 kJ/mol
Entropy at 298.15 K (vibrations below 60 cm^-1 counted as 60): 558.2 J/(mol K)
Rotational constants (GHz): 0.831, 0.389, 0.290

### CS[C@H]1C[C@H](NC(=O)[C@H]2CCCCO2)[C@H](Cl)CN1, C12H21ClN2O2S

39
C12H21ClN2O2S
O 0.931 0.452 -2.713
H -2.772 -0.072 0.015
H -1.925 -1.622 0.041
N -0.146 0.302 -0.380
C -4.374 -0.363 4.059
S -3.539 0.391 2.655
C 1.498 0.575 -4.011
O 1.155 1.944 0.488
H 0.997 -0.249 2.027
C -2.816 -1.107 1.920
H 4.746 0.938 -2.925
H 1.356 2.388 -2.144
C 2.985 0.275 -3.998
Cl 0.607 -2.339 1.041
H 3.387 0.398 -5.004
H -3.657 -0.901 4.673
C -0.802 0.002 0.869
C -2.121 -0.711 0.612
C 1.519 1.360 -1.795
H -4.823 0.444 4.632
C 0.825 1.235 -0.450
H -1.776 -2.733 2.538
C 3.012 1.105 -1.644
H 3.421 1.826 -0.939
H -3.642 -1.783 1.695
H 1.322 1.592 -4.383
H 3.130 -0.768 -3.707
C 0.083 -0.801 1.821
H -0.076 -1.724 3.763
H -5.156 -1.040 3.721
C -0.684 -1.115 3.098
H -0.889 -0.165 3.598
H -0.267 -0.297 -1.180
H -0.983 0.953 1.376
H 3.636 2.224 -3.368
H 0.950 -0.121 -4.642
H 3.147 0.106 -1.221
N -1.950 -1.792 2.870
C 3.690 1.193 -3.006

Vibrational wavenumbers, cm⁻¹: 17, 24, 45, 57, 74, 83, 101, 133, 138, 162, 186, 212, 224, 247, 258, 309, 330, 359, 377, 408, 425, 448, 468, 515, 535, 546, 564, 575, 628, 671, 702, 744, 767, 772, 816, 832, 840, 861, 879, 930, 936, 947, 958, 973, 981, 987, 1010, 1035, 1052, 1070, 1090, 1094, 1136, 1139, 1150, 1162, 1171, 1203, 1213, 1242, 1251, 1259, 1281, 1288, 1290, 1295, 1319, 1327, 1333, 1348, 1362, 1366, 1375, 1389, 1390, 1394, 1398, 1415, 1415, 1469, 1479, 1481, 1486, 1489, 1494, 1495, 1499, 1512, 1562, 1736, 2988, 2991, 3025, 3036, 3039, 3040, 3047, 3048, 3057, 3062, 3088, 3094, 3096, 3113, 3115, 3117, 3120, 3137, 3157, 3515, 3619
Zero-point energy: 876 kJ/mol
Entropy at 298.15 K (vibrations below 60 cm^-1 counted as 60): 585.0 J/(mol K)
Rotational constants (GHz): 0.766, 0.158, 0.149

### CS[C@H]1C[C@H](NC(=O)[C@H]2CCCCO2)[C@@H](Cl)CN1, C12H21ClN2O2S

39
C12H21ClN2O2S
H 0.023 2.969 -4.102
S 2.519 -3.248 1.310
C -1.237 1.925 -1.252
H -0.472 3.731 -0.402
H -0.483 -0.429 -1.442
H -0.312 4.937 -2.642
H -1.230 -2.856 3.169
C -0.734 1.049 -0.118
H -2.278 2.178 -1.010
N -0.317 -0.179 -0.482
H 3.750 -3.746 3.317
H -1.944 4.410 -2.266
O -1.203 1.198 -2.469
H 2.143 -4.510 3.316
C -0.938 4.055 -2.506
H 3.450 -5.172 2.305
H -0.275 -3.544 1.859
H -1.461 3.783 -4.596
C -1.764 1.944 -3.541
N 0.759 -2.251 3.114
H 0.625 2.930 -1.529
C -0.466 -2.632 2.427
C 1.824 -1.830 2.214
H -1.280 -0.662 2.009
H -1.740 1.287 -4.407
H 0.577 -1.510 3.780
C -0.418 3.204 -1.353
C 3.010 -4.264 2.710
H 2.625 -1.423 2.831
C -0.969 -1.556 1.473
H 0.317 -2.092 -0.132
O -0.718 1.480 1.027
H 2.174 -0.588 0.471
C 0.110 -1.198 0.458
C -0.990 3.226 -3.784
H 1.180 0.156 1.726
C 1.382 -0.777 1.198
H -2.811 2.173 -3.307
Cl -2.428 -2.165 0.627

Vibrational wavenumbers, cm⁻¹: 26, 27, 47, 54, 73, 83, 111, 134, 138, 158, 200, 217, 242, 244, 274, 318, 325, 340, 352, 408, 424, 448, 451, 479, 503, 513, 556, 566, 619, 678, 724, 743, 768, 794, 815, 834, 851, 861, 881, 923, 933, 957, 959, 982, 982, 998, 1001, 1032, 1070, 1084, 1092, 1099, 1137, 1140, 1149, 1152, 1174, 1205, 1210, 1231, 1242, 1266, 1280, 1289, 1294, 1304, 1324, 1329, 1332, 1351, 1367, 1376, 1377, 1380, 1389, 1392, 1396, 1415, 1423, 1468, 1480, 1481, 1489, 1491, 1493, 1499, 1499, 1512, 1576, 1732, 2988, 2991, 3026, 3040, 3040, 3047, 3051, 3058, 3064, 3067, 3087, 3093, 3108, 3111, 3114, 3115, 3125, 3137, 3156, 3517, 3628
Zero-point energy: 877 kJ/mol
Entropy at 298.15 K (vibrations below 60 cm^-1 counted as 60): 585.3 J/(mol K)
Rotational constants (GHz): 0.671, 0.160, 0.148

### CS[C@H]1C[C@H](NC(=O)[C@@H]2CCCCO2)[C@H](Cl)CN1, C12H21ClN2O2S

39
C12H21ClN2O2S
H 1.001 -2.600 -2.585
C -0.414 1.475 3.108
H 1.685 1.194 -1.039
H -0.458 0.903 5.195
H -2.126 2.097 1.962
H -2.035 1.128 4.462
H -0.502 1.939 -1.982
H -1.203 -2.079 -3.248
S 3.224 -1.280 -1.671
O 0.142 2.546 0.467
H -1.606 0.054 -0.214
N -0.826 0.672 -0.374
H -0.267 2.533 3.314
H 2.978 -0.988 -4.044
H 1.535 0.925 -2.781
C -0.702 -1.476 -2.493
Cl -2.821 0.200 -2.610
N 0.741 -1.624 -2.640
C -0.598 1.584 0.598
C 3.686 -0.646 -3.294
C 1.468 -0.873 -1.621
H -1.955 -1.216 4.488
H 0.570 1.062 2.877
C 1.176 0.607 -1.801
C -1.047 -0.012 -2.708
H -1.071 -1.795 -1.508
H -0.758 0.278 -3.715
C -1.033 0.736 4.286
H -0.284 -0.997 1.969
C -1.264 -0.960 2.458
H -0.209 -1.274 4.296
H 3.747 0.439 -3.295
H 4.669 -1.055 -3.512
C -1.347 1.335 1.903
H 1.175 -1.171 -0.604
H -1.789 -1.883 2.222
C -0.329 0.894 -1.718
C -1.114 -0.763 3.964
O -2.039 0.090 1.888

Vibrational wavenumbers, cm⁻¹: 19, 25, 53, 62, 68, 82, 100, 150, 156, 177, 189, 201, 224, 243, 274, 284, 306, 315, 335, 386, 430, 453, 494, 506, 528, 542, 572, 596, 633, 670, 728, 764, 780, 785, 803, 840, 880, 893, 895, 918, 927, 952, 962, 976, 988, 993, 1014, 1030, 1061, 1076, 1089, 1110, 1128, 1136, 1146, 1155, 1165, 1204, 1228, 1241, 1252, 1253, 1259, 1276, 1292, 1302, 1321, 1329, 1333, 1352, 1354, 1366, 1367, 1370, 1374, 1386, 1391, 1411, 1420, 1471, 1476, 1490, 1491, 1499, 1501, 1508, 1510, 1527, 1541, 1741, 2960, 2966, 3005, 3044, 3046, 3053, 3053, 3056, 3060, 3065, 3091, 3104, 3105, 3114, 3117, 3124, 3130, 3146, 3154, 3529, 3595
Zero-point energy: 877 kJ/mol
Entropy at 298.15 K (vibrations below 60 cm^-1 counted as 60): 585.5 J/(mol K)
Rotational constants (GHz): 0.428, 0.221, 0.178

### CS[C@H]1C[C@H](NC(=O)[C@@H]2CCCCO2)[C@@H](Cl)CN1, C12H21ClN2O2S

39
C12H21ClN2O2S
H 2.855 1.380 0.139
H -4.184 2.056 -0.486
O 1.274 0.290 -1.861
H 2.430 2.948 -1.558
H -5.092 0.726 0.277
H 1.216 1.776 -3.222
C -1.169 0.222 2.058
C -4.653 1.707 0.432
C 3.551 -0.225 -1.098
C 2.122 -0.727 -1.332
C 1.976 1.183 -2.719
H -2.078 0.608 0.128
H 0.084 0.168 -0.195
H 2.129 -1.585 -2.012
H 4.486 1.617 -0.451
C 1.523 -1.226 -0.022
H -5.422 2.413 0.732
C 2.940 2.053 -1.915
N -3.127 -0.926 1.022
S -3.451 1.637 1.772
H -2.850 -2.929 0.523
O 2.039 -2.147 0.590
C 3.500 1.252 -0.732
H -0.377 -2.985 1.038
H -3.517 -1.154 1.931
C -2.266 -2.012 0.573
C -1.037 -2.224 1.446
H -1.515 0.036 3.076
H 3.748 2.381 -2.572
N 0.411 -0.582 0.390
H 4.146 -0.361 -2.002
H -0.609 1.158 2.061
C -2.388 0.325 1.140
H -1.922 -1.781 -0.438
H 2.508 0.605 -3.480
C -0.252 -0.922 1.635
H 0.517 -1.093 2.388
Cl -1.547 -2.829 3.059
H 4.001 -0.834 -0.317

Vibrational wavenumbers, cm⁻¹: 19, 31, 41, 62, 68, 80, 82, 133, 145, 160, 178, 206, 214, 238, 277, 291, 332, 333, 383, 411, 416, 426, 472, 478, 531, 563, 568, 616, 630, 684, 736, 747, 771, 803, 835, 850, 862, 872, 895, 911, 925, 936, 941, 982, 984, 988, 1020, 1032, 1045, 1079, 1086, 1102, 1109, 1121, 1136, 1149, 1164, 1206, 1228, 1229, 1238, 1252, 1268, 1281, 1286, 1301, 1331, 1336, 1346, 1354, 1357, 1361, 1371, 1376, 1384, 1388, 1392, 1401, 1411, 1471, 1477, 1481, 1490, 1492, 1496, 1504, 1509, 1526, 1551, 1741, 3006, 3017, 3021, 3039, 3045, 3048, 3050, 3051, 3057, 3083, 3091, 3103, 3107, 3112, 3118, 3120, 3121, 3139, 3159, 3492, 3616
Zero-point energy: 877 kJ/mol
Entropy at 298.15 K (vibrations below 60 cm^-1 counted as 60): 589.1 J/(mol K)
Rotational constants (GHz): 0.463, 0.206, 0.159